# Bonds broken and formed (calculated, isolated molecules, 298.15 K, bond dissociation enthalpies in kJ/mol, machine-learned potential, ±2 kJ/mol)

N#CCC=CCC(=O)O + F -> O=C(O)CC=CF + CC#N
Broken: C-C in N#CCC=CCC(=O)O 392.8, F-H in F 570.3
Formed: C-F in O=C(O)CC=CF 520.5, C-H in CC#N 403.1
ΔH = 963.1 - 923.6 = 39.5 kJ/mol